## Bonds broken and formed, computed (isolated molecules, 298.15 K, bond dissociation enthalpies in kcal/mol, ±0.6 kcal/mol)

O=CC1COc2n[nH]cc2C1 + chlorine, ClCl → hydrogen chloride, Cl + O=CC1Cc2c[nH]nc2OC1Cl: ΔH -31.9 kcal/mol
  broken: H-C in O=CC1COc2n[nH]cc2C1 96.1, Cl-Cl in chlorine, ClCl 57.8
  formed: H-Cl in hydrogen chloride, Cl 103.0, C-Cl in O=CC1Cc2c[nH]nc2OC1Cl 82.8

CC(C)(C)c1ccc2c(C(=O)O)c[nH]c2c1 + hydrogen bromide, Br → O=C(O)c1c[nH]c2cc(Br)ccc12 + isobutane, CC(C)C: ΔH 6.8 kcal/mol
  broken: C-C in CC(C)(C)c1ccc2c(C(=O)O)c[nH]c2c1 98.7, Br-H in hydrogen bromide, Br 87.2
  formed: C-Br in O=C(O)c1c[nH]c2cc(Br)ccc12 82.3, C-H in isobutane, CC(C)C 96.8